Computed bond dissociation enthalpies (gas phase, 298.15 K, ±2 kJ/mol)

O=COc1ncccn1:

bond: radicals formed, bond dissociation enthalpy (kJ/mol)
C-O: [CH]=O + [O]c1ncccn1, 360.7
C-O: [O]C=O + [c]1ncccn1, 431.4
C-H: O=[C]Oc1ncccn1 + [H], 406.8
C-H: O=COc1n[c]ccn1 + [H], 449.8
C-H: O=COc1nc[c]cn1 + [H], 484.0

CS(=O)(=O)CNC[N+](=O)[O-]:

C-S: [CH3] + O=[N+]([O-])CNC[S](=O)=O, 300.0
C-S: C[S](=O)=O + [CH2]NC[N+](=O)[O-], 274.0
C-N: [CH2]S(C)(=O)=O + [NH]C[N+](=O)[O-], 367.0
C-N: CS(=O)(=O)C[NH] + [CH2][N+](=O)[O-], 365.2
C-H: [CH2]S(=O)(=O)CNC[N+](=O)[O-] + [H], 438.1
C-H: CS(=O)(=O)[CH]NC[N+](=O)[O-] + [H], 382.4
N-H: CS(=O)(=O)C[N]C[N+](=O)[O-] + [H], 424.1
C-H: CS(=O)(=O)CN[CH][N+](=O)[O-] + [H], 361.8
C-N: [CH2]NCS(C)(=O)=O + O=[N+][O-], 234.8

NCc1cccc2ccc(C(=O)O)cc12:

C-N: [NH2] + [CH2]c1cccc2ccc(C(=O)O)cc12, 300.3
C-C: [CH2]N + O=C(O)c1ccc2ccc[c]c2c1, 399.4
C-C: NCc1cccc2cc[c]cc12 + O=[C]O, 448.8
C-O: NCc1cccc2ccc([C]=O)cc12 + [OH], 456.4
N-H: [NH]Cc1cccc2ccc(C(=O)O)cc12 + [H], 417.7
C-H: N[CH]c1cccc2ccc(C(=O)O)cc12 + [H], 329.3
C-H: NCc1[c]ccc2ccc(C(=O)O)cc12 + [H], 471.0
C-H: NCc1c[c]cc2ccc(C(=O)O)cc12 + [H], 471.4
C-H: NCc1cc[c]c2ccc(C(=O)O)cc12 + [H], 474.7
C-H: NCc1cccc2[c]cc(C(=O)O)cc12 + [H], 474.0
C-H: NCc1cccc2c[c]c(C(=O)O)cc12 + [H], 477.7
O-H: NCc1cccc2ccc(C([O])=O)cc12 + [H], 458.6
C-H: NCc1cccc2ccc(C(=O)O)[c]c12 + [H], 469.8

NC(CCO)C(=O)NCO:

C-N: [NH2] + O=C([CH]CCO)NCO, 342.4
C-C: N[CH]C(=O)NCO + [CH2]CO, 326.6
C-C: [CH2]C(N)C(=O)NCO + [CH2]O, 371.2
C-O: [CH2]CC(N)C(=O)NCO + [OH], 398.6
C-C: N[CH]CCO + O=[C]NCO, 354.1
C-N: NC([C]=O)CCO + [NH]CO, 411.9
C-N: [NH]C(=O)C(N)CCO + [CH2]O, 426.9
C-O: [CH2]NC(=O)C(N)CCO + [OH], 380.4
N-H: [NH]C(CCO)C(=O)NCO + [H], 420.5
C-H: N[C](CCO)C(=O)NCO + [H], 347.6
C-H: NC([CH]CO)C(=O)NCO + [H], 413.9
C-H: NC(C[CH]O)C(=O)NCO + [H], 384.8
O-H: NC(CC[O])C(=O)NCO + [H], 441.3
N-H: NC(CCO)C(=O)[N]CO + [H], 466.4
C-H: NC(CCO)C(=O)N[CH]O + [H], 409.4
O-H: NC(CCO)C(=O)NC[O] + [H], 448.9

CC(C)C(O)COP(=O)(O)O:

C-C: [CH3] + C[CH]C(O)COP(=O)(O)O, 373.5
C-C: C[CH]C + O=P(O)(O)OC[CH]O, 348.0
C-O: CC(C)[CH]COP(=O)(O)O + [OH], 420.6
C-C: CC(C)[CH]O + [CH2]OP(=O)(O)O, 385.1
C-O: [CH2]C(O)C(C)C + [O]P(=O)(O)O, 410.7
O-P: CC(C)C(O)C[O] + O=[P](O)O, 487.7
O-P: CC(C)C(O)CO[P](=O)O + [OH], 528.2
C-H: [CH2]C(C)C(O)COP(=O)(O)O + [H], 428.0
C-H: C[C](C)C(O)COP(=O)(O)O + [H], 408.7
C-H: CC(C)[C](O)COP(=O)(O)O + [H], 392.4
O-H: CC(C)C([O])COP(=O)(O)O + [H], 454.8
C-H: CC(C)C(O)[CH]OP(=O)(O)O + [H], 419.5
O-H: CC(C)C(O)COP([O])(=O)O + [H], 496.5

CS(=O)(=O)c1ccnc(O)n1:

C-S: [CH3] + O=[S](=O)c1ccnc(O)n1, 307.5
C-S: C[S](=O)=O + Oc1n[c]ccn1, 309.6
C-O: CS(=O)(=O)c1ccn[c]n1 + [OH], 496.1
C-H: [CH2]S(=O)(=O)c1ccnc(O)n1 + [H], 437.2
C-H: CS(=O)(=O)c1[c]cnc(O)n1 + [H], 494.5
C-H: CS(=O)(=O)c1c[c]nc(O)n1 + [H], 451.0
O-H: CS(=O)(=O)c1ccnc([O])n1 + [H], 435.6